## Calculated reaction enthalpies from bond strengths (gas phase, 298.15 K, bond dissociation enthalpies in kcal/mol, machine-learned potential, ±0.6 kcal/mol)

NC(=O)c1ccc(C(=O)O)cc1 + ammonia, N → NC(=O)O + carbamoylbenzene, NC(=O)c1ccccc1
Broken: C-C in NC(=O)c1ccc(C(=O)O)cc1 106.5, N-H in ammonia, N 107.2
Formed: C-N in NC(=O)O 104.0, C-H in carbamoylbenzene, NC(=O)c1ccccc1 112.9
ΔH = 213.7 - 216.9 = -3.2 kcal/mol

CCCC#CCCO + chlorine, ClCl → CCCC#CCl + OCCCl
Broken: C-C in CCCC#CCCO 125.7, Cl-Cl in chlorine, ClCl 57.8
Formed: C-Cl in CCCC#CCl 109.6, C-Cl in OCCCl 86.0
ΔH = 183.5 - 195.6 = -12.1 kcal/mol

CCCC(N)Cc1ccccc1 + bromine, BrBr → hydrogen bromide, Br + CC(Br)CC(N)Cc1ccccc1
Broken: H-C in CCCC(N)Cc1ccccc1 98.1, Br-Br in bromine, BrBr 46.0
Formed: H-Br in hydrogen bromide, Br 87.2, C-Br in CC(Br)CC(N)Cc1ccccc1 70.7
ΔH = 144.1 - 157.9 = -13.8 kcal/mol

CN(C)c1ccncc1C(C)(C)C + hydrogen peroxide, OO → CN(C)c1ccncc1O + tert-butanol, CC(C)(C)O
Broken: C-C in CN(C)c1ccncc1C(C)(C)C 90.3, O-O in hydrogen peroxide, OO 50.1
Formed: C-O in CN(C)c1ccncc1O 109.0, C-O in tert-butanol, CC(C)(C)O 96.1
ΔH = 140.4 - 205.1 = -64.7 kcal/mol

CC(CCC#N)[N+](=O)[O-] + chloromethane, CCl → methane, C + N#CCCC(CCl)[N+](=O)[O-]
Broken: H-C in CC(CCC#N)[N+](=O)[O-] 103.2, C-Cl in chloromethane, CCl 83.6
Formed: H-C in methane, C 104.7, C-Cl in N#CCCC(CCl)[N+](=O)[O-] 83.0
ΔH = 186.8 - 187.7 = -0.9 kcal/mol

CC(C)c1cccc(C(=O)O)c1 + hydrogen peroxide, OO → 2-propanol, CC(C)O + O=C(O)c1cccc(O)c1
Broken: C-C in CC(C)c1cccc(C(=O)O)c1 101.4, O-O in hydrogen peroxide, OO 50.1
Formed: C-O in 2-propanol, CC(C)O 95.4, C-O in O=C(O)c1cccc(O)c1 112.0
ΔH = 151.5 - 207.4 = -55.9 kcal/mol